# Reaction enthalpies from bond strengths, computed (isolated molecules, 298.15 K, bond dissociation enthalpies in kcal/mol, ±0.5 kcal/mol)

NC=CC=CCN + CCl -> CN + NC=CC=CCCl: ΔH -0.1 kcal/mol
  broken: N-C in NC=CC=CCN 64.1, C-Cl in CCl 83.6
  formed: N-C in CN 84.2, C-Cl in NC=CC=CCCl 63.6